# Computed vibrations (gas phase, harmonic)

## C=C[C@@H](N)S/C=C\CC#N, C7H10N2S

Frequencies (harmonic, cm-1): 16, 48, 58, 92, 142, 159, 204, 280, 313, 336, 355, 363, 411, 513, 533, 586, 636, 708, 742, 786, 874, 908, 933, 958, 959, 967, 1020, 1046, 1050, 1145, 1202, 1218, 1256, 1262, 1315, 1326, 1386, 1408, 1456, 1470, 1659, 1663, 1693, 2299, 3049, 3051, 3095, 3146, 3160, 3176, 3183, 3255, 3502, 3592
Zero-point energy: 418.5 kJ/mol
Entropy at 298.15 K (vibrations below 60 cm^-1 counted as 60): 450.5 J/(mol K)
Rotational constants (GHz): 2.646, 0.461, 0.436

## CP(C)[C@H]1[C@@H]2[C@@H](C3CCC3)[C@@H]21, C10H17P

Frequencies (harmonic, cm-1): 44, 48, 74, 133, 140, 154, 192, 198, 209, 255, 280, 312, 397, 405, 465, 613, 671, 693, 728, 768, 784, 825, 851, 852, 886, 886, 894, 924, 933, 941, 960, 968, 976, 1040, 1047, 1064, 1092, 1106, 1142, 1149, 1175, 1183, 1221, 1257, 1258, 1264, 1282, 1284, 1292, 1312, 1315, 1330, 1344, 1460, 1466, 1469, 1477, 1480, 1481, 1489, 1514, 3024, 3026, 3027, 3050, 3059, 3061, 3068, 3073, 3111, 3113, 3113, 3119, 3128, 3128, 3134, 3240, 3250
Zero-point energy: 641.1 kJ/mol
Entropy at 298.15 K (vibrations below 60 cm^-1 counted as 60): 467.6 J/(mol K)
Rotational constants (GHz): 2.970, 0.372, 0.353

## C[Si](C)(C)[C@@]1(C=O)CNNCC[C@@H]1/C=N\O, C10H21N3O2Si

Frequencies (harmonic, cm-1): 54, 64, 74, 92, 117, 131, 150, 160, 172, 178, 184, 196, 214, 221, 221, 235, 243, 271, 282, 321, 328, 379, 426, 431, 436, 470, 542, 590, 631, 642, 683, 695, 702, 706, 731, 769, 776, 793, 834, 866, 867, 870, 881, 890, 899, 919, 959, 981, 1017, 1028, 1058, 1084, 1097, 1125, 1165, 1201, 1205, 1251, 1284, 1292, 1294, 1301, 1307, 1326, 1338, 1356, 1390, 1394, 1399, 1406, 1429, 1459, 1463, 1466, 1470, 1474, 1483, 1489, 1490, 1495, 1504, 1533, 1705, 1738, 2915, 2937, 3027, 3028, 3030, 3033, 3045, 3070, 3075, 3077, 3104, 3107, 3110, 3115, 3121, 3125, 3133, 3188, 3448, 3530, 3843
Zero-point energy: 824.6 kJ/mol
Entropy at 298.15 K (vibrations below 60 cm^-1 counted as 60): 577.0 J/(mol K)
Rotational constants (GHz): 0.563, 0.460, 0.359

## C[Si](C)(C)[C@@]1(C=O)CNNCC[C@H]1/C=N/O, C10H21N3O2Si

Frequencies (harmonic, cm-1): 28, 63, 78, 97, 106, 135, 150, 160, 171, 174, 186, 199, 205, 207, 225, 241, 266, 272, 284, 306, 320, 349, 392, 411, 454, 472, 489, 544, 636, 646, 687, 696, 702, 705, 736, 769, 773, 789, 823, 857, 867, 870, 876, 884, 914, 960, 976, 978, 1005, 1036, 1058, 1063, 1101, 1121, 1168, 1195, 1212, 1257, 1278, 1290, 1290, 1295, 1298, 1324, 1338, 1376, 1389, 1408, 1412, 1426, 1440, 1457, 1458, 1463, 1469, 1472, 1478, 1488, 1489, 1496, 1503, 1538, 1702, 1736, 2930, 2950, 3026, 3027, 3028, 3030, 3031, 3042, 3071, 3097, 3105, 3106, 3108, 3111, 3115, 3122, 3123, 3134, 3465, 3532, 3841
Zero-point energy: 823.4 kJ/mol
Entropy at 298.15 K (vibrations below 60 cm^-1 counted as 60): 579.1 J/(mol K)
Rotational constants (GHz): 0.584, 0.458, 0.352

## C[Si](C)(C)[C@@]1(C=O)CNNCC[C@H]1/C=N\O, C10H21N3O2Si

Frequencies (harmonic, cm-1): 27, 31, 65, 87, 108, 136, 148, 150, 153, 168, 178, 186, 201, 206, 219, 226, 243, 281, 285, 293, 331, 375, 384, 413, 436, 477, 547, 588, 636, 681, 685, 695, 700, 706, 730, 765, 770, 805, 816, 826, 860, 865, 873, 884, 907, 918, 946, 957, 992, 1033, 1052, 1095, 1124, 1146, 1165, 1196, 1207, 1256, 1282, 1290, 1294, 1301, 1306, 1320, 1329, 1354, 1378, 1395, 1398, 1413, 1426, 1458, 1459, 1462, 1468, 1472, 1474, 1480, 1493, 1496, 1504, 1518, 1701, 1746, 2886, 2967, 3024, 3029, 3030, 3038, 3058, 3062, 3066, 3088, 3105, 3106, 3111, 3113, 3114, 3118, 3130, 3196, 3468, 3527, 3846
Zero-point energy: 822.7 kJ/mol
Entropy at 298.15 K (vibrations below 60 cm^-1 counted as 60): 584.7 J/(mol K)
Rotational constants (GHz): 0.558, 0.470, 0.340

## Cc1ccc2nc(F)cnc2c1, C9H7FN2

Frequencies (harmonic, cm-1): 82, 94, 178, 216, 240, 353, 376, 421, 424, 499, 499, 548, 570, 598, 677, 690, 759, 802, 841, 867, 900, 932, 954, 990, 1010, 1032, 1068, 1150, 1165, 1227, 1242, 1295, 1338, 1370, 1406, 1420, 1439, 1479, 1493, 1513, 1546, 1615, 1634, 1675, 3041, 3106, 3136, 3178, 3190, 3193, 3211
Zero-point energy: 374.9 kJ/mol
Entropy at 298.15 K (vibrations below 60 cm^-1 counted as 60): 395.0 J/(mol K)
Rotational constants (GHz): 2.784, 0.598, 0.494